Computed conformers (gas phase, atoms numbered as in the SMILES, hydrogens last, ±0.1 kcal/mol)

**O=C(Nc1nccc2nnnc(CCO)c12)c1nncs1**

{"conformer": "1", "shape": "O1-C2-N3-C4 5°; C2-N3-C4-N5 36°; N11-C12-C13-C14 83°; C12-C13-C14-O15 67°; C13-C14-O15-H29 96°; hydrogen bond N3-H···O15 1.82 Å; hydrogen bond O15-H···N18 2.02 Å", "relative_energy_kcal_per_mol": 0.00}
{"conformer": "2", "shape": "O1-C2-N3-C4 15°; C2-N3-C4-N5 126°; N11-C12-C13-C14 27°; C12-C13-C14-O15 -73°; C13-C14-O15-H29 62°; hydrogen bond O15-H···N11 2.10 Å", "relative_energy_kcal_per_mol": 1.46}
{"conformer": "3", "shape": "O1-C2-N3-C4 17°; C2-N3-C4-N5 121°; N11-C12-C13-C14 10°; C12-C13-C14-O15 61°; C13-C14-O15-H29 -75°; hydrogen bond O15-H···N11 2.23 Å", "relative_energy_kcal_per_mol": 2.07}
{"conformer": "4", "shape": "O1-C2-N3-C4 -11°; C2-N3-C4-N5 -128°; N11-C12-C13-C14 49°; C12-C13-C14-O15 85°; C13-C14-O15-H29 -59°; hydrogen bond O15-H···O1 2.02 Å", "relative_energy_kcal_per_mol": 3.29}
{"conformer": "5", "shape": "O1-C2-N3-C4 -15°; C2-N3-C4-N5 -125°; N11-C12-C13-C14 -23°; C12-C13-C14-O15 -175°; C13-C14-O15-H29 -176°", "relative_energy_kcal_per_mol": 4.22}

**NC[C@@](N)(O)c1ccccc1**

{"conformer": "1", "shape": "H12-N1-C2-C3 -76°; N1-C2-C3-N4 -171°; C2-C3-N4-H16 68°; C2-C3-O5-H18 33°; C2-C3-C6-C7 68°; hydrogen bond O5-H···N1 2.09 Å", "relative_energy_kcal_per_mol": 0.00}
{"conformer": "2", "shape": "H12-N1-C2-C3 -151°; N1-C2-C3-N4 -65°; C2-C3-N4-H16 66°; C2-C3-O5-H18 -42°; C2-C3-C6-C7 77°; hydrogen bond O5-H···N1 2.21 Å", "relative_energy_kcal_per_mol": 0.57}
{"conformer": "3", "shape": "H12-N1-C2-C3 -69°; N1-C2-C3-N4 -51°; C2-C3-N4-H16 -96°; C2-C3-O5-H18 -147°; C2-C3-C6-C7 67°; hydrogen bond N4-H···N1 2.29 Å", "relative_energy_kcal_per_mol": 1.91}
{"conformer": "4", "shape": "H12-N1-C2-C3 66°; N1-C2-C3-N4 61°; C2-C3-N4-H16 66°; C2-C3-O5-H18 173°; C2-C3-C6-C7 97°", "relative_energy_kcal_per_mol": 2.18}
{"conformer": "5", "shape": "H12-N1-C2-C3 54°; N1-C2-C3-N4 -175°; C2-C3-N4-H16 -93°; C2-C3-O5-H18 -153°; C2-C3-C6-C7 66°", "relative_energy_kcal_per_mol": 3.39}

**COC[C@@H](CN(C)C)c1cc(O)cc(Cl)c1C#N**

{"conformer": "1", "shape": "C1-O2-C3-C4 173°; O2-C3-C4-C5 -52°; C3-C4-C5-N6 -60°; C4-C5-N6-C7 -81°; C3-C4-C9-C10 -33°", "relative_energy_kcal_per_mol": 0.00}
{"conformer": "2", "shape": "C1-O2-C3-C4 -68°; O2-C3-C4-C5 -170°; C3-C4-C5-N6 -59°; C4-C5-N6-C7 166°; C3-C4-C9-C10 -26°", "relative_energy_kcal_per_mol": 0.99}
{"conformer": "3", "shape": "C1-O2-C3-C4 177°; O2-C3-C4-C5 168°; C3-C4-C5-N6 163°; C4-C5-N6-C7 69°; C3-C4-C9-C10 106°", "relative_energy_kcal_per_mol": 1.16}
{"conformer": "4", "shape": "C1-O2-C3-C4 180°; O2-C3-C4-C5 65°; C3-C4-C5-N6 -177°; C4-C5-N6-C7 -163°; C3-C4-C9-C10 -59°", "relative_energy_kcal_per_mol": 1.31}
{"conformer": "5", "shape": "C1-O2-C3-C4 -176°; O2-C3-C4-C5 71°; C3-C4-C5-N6 -177°; C4-C5-N6-C7 -164°; C3-C4-C9-C10 118°", "relative_energy_kcal_per_mol": 1.95}